# Bond lengths and angles (computed, isolated molecules, atoms numbered as in the SMILES, hydrogens last)

## C=C[C@@H](O)C(=C)C

{"bond": "C1=C2", "length_angstrom": 1.330}
{"bond": "C2-C3", "length_angstrom": 1.499}
{"bond": "C3-O4", "length_angstrom": 1.422}
{"bond": "C3-C5", "length_angstrom": 1.513}
{"bond": "C5=C6", "length_angstrom": 1.335}
{"bond": "C5-C7", "length_angstrom": 1.498}

{"angle": "C1-C2-C3", "value_degrees": 124.7}
{"angle": "C2-C3-O4", "value_degrees": 108.6}
{"angle": "C2-C3-C5", "value_degrees": 111.2}
{"angle": "O4-C3-C5", "value_degrees": 111.1}
{"angle": "C3-C5-C6", "value_degrees": 120.1}
{"angle": "C3-C5-C7", "value_degrees": 116.7}
{"angle": "C6-C5-C7", "value_degrees": 123.1}

## C=C[C@@H](O)C(C)C

{"bond": "C1=C2", "length_angstrom": 1.332}
{"bond": "C2-C3", "length_angstrom": 1.497}
{"bond": "C3-O4", "length_angstrom": 1.429}
{"bond": "C3-C5", "length_angstrom": 1.525}
{"bond": "C5-C6", "length_angstrom": 1.523}
{"bond": "C5-C7", "length_angstrom": 1.523}

{"angle": "C1-C2-C3", "value_degrees": 123.9}
{"angle": "C2-C3-O4", "value_degrees": 109.6}
{"angle": "C2-C3-C5", "value_degrees": 113.0}
{"angle": "O4-C3-C5", "value_degrees": 107.0}
{"angle": "C3-C5-C6", "value_degrees": 110.6}
{"angle": "C3-C5-C7", "value_degrees": 110.7}
{"angle": "C6-C5-C7", "value_degrees": 110.7}

## C=C[C@@H](O)/C=C/CC#N

{"bond": "C1=C2", "length_angstrom": 1.332}
{"bond": "C2-C3", "length_angstrom": 1.502}
{"bond": "C3-O4", "length_angstrom": 1.422}
{"bond": "C3-C5", "length_angstrom": 1.498}
{"bond": "C5=C6", "length_angstrom": 1.329}
{"bond": "C6-C7", "length_angstrom": 1.505}
{"bond": "C7-C8", "length_angstrom": 1.462}
{"bond": "C8#N9", "length_angstrom": 1.156}

{"angle": "C1-C2-C3", "value_degrees": 123.4}
{"angle": "C2-C3-O4", "value_degrees": 110.7}
{"angle": "C2-C3-C5", "value_degrees": 110.8}
{"angle": "O4-C3-C5", "value_degrees": 108.7}
{"angle": "C3-C5-C6", "value_degrees": 123.9}
{"angle": "C5-C6-C7", "value_degrees": 124.8}
{"angle": "C6-C7-C8", "value_degrees": 113.4}
{"angle": "C7-C8-N9", "value_degrees": 178.8}

## C=C[C@@H](O)/C=C\CC#N

{"bond": "C1=C2", "length_angstrom": 1.332}
{"bond": "C2-C3", "length_angstrom": 1.503}
{"bond": "C3-O4", "length_angstrom": 1.423}
{"bond": "C3-C5", "length_angstrom": 1.501}
{"bond": "C5=C6", "length_angstrom": 1.334}
{"bond": "C6-C7", "length_angstrom": 1.514}
{"bond": "C7-C8", "length_angstrom": 1.464}
{"bond": "C8#N9", "length_angstrom": 1.156}

{"angle": "C1-C2-C3", "value_degrees": 122.8}
{"angle": "C2-C3-O4", "value_degrees": 111.0}
{"angle": "C2-C3-C5", "value_degrees": 110.5}
{"angle": "O4-C3-C5", "value_degrees": 109.5}
{"angle": "C3-C5-C6", "value_degrees": 128.7}
{"angle": "C5-C6-C7", "value_degrees": 127.2}
{"angle": "C6-C7-C8", "value_degrees": 111.8}
{"angle": "C7-C8-N9", "value_degrees": 178.6}

## C=C[C@@H](O)/C=C/CCl

{"bond": "C1=C2", "length_angstrom": 1.330}
{"bond": "C2-C3", "length_angstrom": 1.499}
{"bond": "C3-O4", "length_angstrom": 1.421}
{"bond": "C3-C5", "length_angstrom": 1.501}
{"bond": "C5=C6", "length_angstrom": 1.333}
{"bond": "C6-C7", "length_angstrom": 1.487}
{"bond": "C7-Cl8", "length_angstrom": 1.796}

{"angle": "C1-C2-C3", "value_degrees": 124.4}
{"angle": "C2-C3-O4", "value_degrees": 108.7}
{"angle": "C2-C3-C5", "value_degrees": 110.5}
{"angle": "O4-C3-C5", "value_degrees": 110.6}
{"angle": "C3-C5-C6", "value_degrees": 123.6}
{"angle": "C5-C6-C7", "value_degrees": 123.2}
{"angle": "C6-C7-Cl8", "value_degrees": 110.5}

## C=C[C@@H](O)/C=C\F

{"bond": "C1=C2", "length_angstrom": 1.330}
{"bond": "C2-C3", "length_angstrom": 1.499}
{"bond": "C3-O4", "length_angstrom": 1.421}
{"bond": "C3-C5", "length_angstrom": 1.502}
{"bond": "C5=C6", "length_angstrom": 1.325}
{"bond": "C6-F7", "length_angstrom": 1.345}

{"angle": "C1-C2-C3", "value_degrees": 124.5}
{"angle": "C2-C3-O4", "value_degrees": 108.7}
{"angle": "C2-C3-C5", "value_degrees": 110.4}
{"angle": "O4-C3-C5", "value_degrees": 110.3}
{"angle": "C3-C5-C6", "value_degrees": 125.1}
{"angle": "C5-C6-F7", "value_degrees": 122.0}